Isomers, calculated (isolated molecules, 298.15 K, machine-learned potential, ±0.3 kcal/mol)

**C7H9NO2S**

isomer: enthalpy above the lowest of these (kcal/mol)
- CC#C/C=N\OC(=O)CSC: 0.0
- CC#C/C=N/OC(=O)CSC: 0.2

**C6H7NO2**

- CC(=O)C(=O)CCC#N: 0.0
- CC(=O)Cc1cnco1: 0.4
- C=COC(=O)CCC#N: 3.5
- C#CCOC(=O)/C=C\N: 31.1